**Calculated reaction energies (isolated molecules, 298.15 K, from a machine-learned potential, ±3 kJ/mol)**

reaction	type	heat of reaction (kJ/mol)	ΔG (kJ/mol)
ClC1CCc2nnsc2N1 + Cl = C1CNc2snnc2C1 + ClCl	reverse of the chlorination of a saturated carbon	140.2	137.5
ClC1CCNc2snnc21 + Cl = C1CNc2snnc2C1 + ClCl	reverse of the chlorination of a saturated carbon	126.4	124.1
ClC12CCCOC1CC2 + Cl = C1COC2CCC2C1 + ClCl	reverse of the chlorination of a saturated carbon	138.1	135.1
C1CCCOCCC1 = C1COC2CCC2C1 + [H][H]	reverse of the opening of the four-membered ring with hydrogen	98.6	65.8
ClC12CCCC1CCCO2 + Cl = C1COC2CCCC2C1 + ClCl	reverse of the chlorination of a saturated carbon	150.8	146.7
ClC1CCC2CCCOC12 + Cl = C1COC2CCCC2C1 + ClCl	reverse of the chlorination of a saturated carbon	131.6	128.1